# Electron affinities of radicals, computed (gas phase, 298.15 K, ±2 kJ/mol)

radical	anion	electron affinity (kJ/mol)
NCN1CC[C](C=O)CC1=O	NCN1CC[C-](C=O)CC1=O	201
NCN1CCC(C=O)[CH]C1=O	NCN1CCC(C=O)[CH-]C1=O	196
[NH]CN1CCC(Cc2ccccc2)CC1=O	[NH-]CN1CCC(Cc2ccccc2)CC1=O	146
NCN1CCC(Cc2ccccc2)[CH]C1=O	NCN1CCC(Cc2ccccc2)[CH-]C1=O	166
[NH]CN1CCC(N)CC1=O	[NH-]CN1CCC(N)CC1=O	139
[NH]C1CCN(CN)C(=O)C1	[NH-]C1CCN(CN)C(=O)C1	131
NCN1CCC(N)[CH]C1=O	NCN1CCC(N)[CH-]C1=O	170
NCN1CCC([O])CC1=O	NCN1CCC([O-])CC1=O	247
NCN1CCC(O)[CH]C1=O	NCN1CCC(O)[CH-]C1=O	201
NCN1CCC([S])CC1=O	NCN1CCC([S-])CC1=O	253
NCN1CCC(S)[CH]C1=O	NCN1CCC(S)[CH-]C1=O	174
NCN1CCC([N+](=O)[O-])[CH]C1=O	NCN1CCC([N+](=O)[O-])[CH-]C1=O	231
NCN1CCC(c2ccccc2)[CH]C1=O	NCN1CCC(c2ccccc2)[CH-]C1=O	171
[NH]CN1CCCCC1=O	[NH-]CN1CCCCC1=O	133
NCN1CCC[CH]C1=O	NCN1CCC[CH-]C1=O	145